One bond to hydrogen stretched or pressed, calculated positions (bohr) and forces (hartree/bohr, ±0.00018). Atoms in the order of the SMILES, hydrogens last

| molecule | bond | relaxed length (bohr) | length (bohr) | force on H, away from its neighbour (hartree/bohr) | energy above the relaxed shape (hartree) |
| --- | --- | --- | --- | --- | --- |
| CC(C)(C)[C@@H]1C[C@@H]1O | C3–H13 | 2.063 | 2.680 | -0.0858 | 0.0360 |
| C=C(C)[SiH2]OCC(F)(F)F | C3–H15 | 2.058 | 2.263 | -0.0509 | 0.0058 |
| CC(C)(C)/C=C\CCC(=O)O | C1–H12 | 2.061 | 2.680 | -0.0863 | 0.0362 |
| COc1ccc(CC(=O)/C=C(\O)C(C)=O)cc1 | C14–H27 | 2.058 | 2.263 | -0.0518 | 0.0059 |
| C#CC/C=C/C(=O)CC(N)=O | C8–H18 | 2.056 | 2.672 | -0.0885 | 0.0369 |
| COCCOC(=O)OCN(C)C | C1–H14 | 2.068 | 2.481 | -0.0733 | 0.0186 |

CC(C)(C)[C@@H]1C[C@@H]1O

22
positions, forces
C -0.890 1.154 -3.227 -0.0003 -0.0009 -0.0002
C 0.133 1.226 -0.525 -0.0082 0.0009 -0.0007
C -0.207 3.882 0.560 -0.0649 0.0171 -0.0014
C 2.955 0.618 -0.550 0.0009 0.0022 0.0010
C -1.439 -0.570 1.086 -0.0002 -0.0005 0.0004
C -0.366 -2.195 3.178 0.0000 -0.0001 0.0001
C -1.460 -3.381 0.841 0.0004 0.0000 -0.0002
O 0.155 -4.494 -0.939 -0.0001 -0.0001 -0.0001
H 0.076 2.542 -4.404 0.0001 0.0004 -0.0002
H -2.907 1.584 -3.255 0.0005 0.0001 0.0004
H -0.616 -0.712 -4.051 0.0003 -0.0001 0.0000
H 0.463 3.969 2.508 -0.0058 0.0014 0.0005
H -2.786 4.611 0.532 0.0828 -0.0226 0.0011
H 0.857 5.258 -0.549 -0.0056 0.0017 -0.0005
H 3.317 -1.272 -1.269 -0.0008 0.0003 0.0002
H 3.927 1.975 -1.761 0.0002 0.0000 -0.0002
H 3.769 0.778 1.336 0.0001 -0.0001 0.0000
H -3.297 0.198 1.479 0.0003 0.0003 -0.0002
H -1.378 -2.356 4.943 0.0001 0.0001 -0.0002
H 1.669 -2.262 3.322 -0.0001 -0.0002 0.0001
H -3.280 -4.305 1.006 0.0001 0.0001 -0.0001
H 0.710 -6.082 -0.265 0.0001 0.0000 0.0001

C=C(C)[SiH2]OCC(F)(F)F

19
positions, forces
C 0.519 -1.310 4.329 0.0005 -0.0002 -0.0004
C -0.792 -1.718 2.201 -0.0010 0.0010 0.0023
C -3.595 -1.258 2.068 -0.0150 0.0153 0.0395
Si 0.934 -2.863 -0.626 -0.0001 0.0005 -0.0002
O 0.971 -0.743 -2.917 0.0001 -0.0003 0.0001
C 2.289 1.537 -2.699 -0.0003 -0.0001 0.0001
C 0.491 3.739 -2.983 0.0004 0.0002 0.0000
F -0.661 3.738 -5.219 -0.0001 -0.0001 -0.0001
F 1.771 5.911 -2.772 -0.0002 0.0000 -0.0001
F -1.298 3.728 -1.204 -0.0001 0.0000 0.0002
H -0.393 -0.634 6.037 -0.0001 -0.0001 -0.0002
H 2.535 -1.646 4.435 -0.0001 -0.0001 -0.0001
H -4.595 -2.997 1.591 -0.0009 0.0004 0.0017
H -4.047 0.118 0.603 -0.0005 0.0008 0.0016
H -4.395 -0.490 4.041 0.0176 -0.0173 -0.0445
H -0.293 -5.076 -1.773 -0.0001 -0.0002 0.0000
H 3.563 -3.413 0.149 -0.0002 0.0000 0.0000
H 3.234 1.761 -0.876 0.0000 0.0001 0.0002
H 3.691 1.694 -4.198 0.0003 0.0000 -0.0002

CC(C)(C)/C=C\CCC(=O)O

27
positions, forces
C 0.173 -2.936 -2.061 -0.0516 -0.0353 0.0257
C -0.746 -0.311 -2.821 -0.0066 -0.0035 0.0030
C 1.510 1.217 -3.806 0.0022 -0.0015 0.0005
C -2.685 -0.594 -4.954 -0.0007 -0.0006 -0.0003
C -1.993 1.217 -0.757 0.0000 0.0008 -0.0010
C -2.200 0.942 1.746 -0.0004 -0.0002 0.0014
C -1.169 -1.017 3.518 0.0010 0.0000 0.0001
C 0.623 0.200 5.428 -0.0004 -0.0001 -0.0004
C 3.034 1.074 4.204 0.0001 -0.0001 -0.0002
O 4.043 0.085 2.419 -0.0001 0.0001 0.0000
O 4.025 3.108 5.374 0.0000 -0.0002 0.0002
H -1.809 -4.397 -1.004 0.0641 0.0463 -0.0345
H 1.732 -2.832 -0.726 -0.0036 -0.0029 0.0037
H 0.851 -3.918 -3.744 -0.0045 -0.0034 0.0019
H 0.922 3.099 -4.411 -0.0005 -0.0008 0.0004
H 2.942 1.414 -2.339 -0.0002 0.0002 -0.0002
H 2.358 0.260 -5.425 0.0002 0.0002 -0.0003
H -3.352 1.247 -5.597 0.0002 0.0001 0.0000
H -1.837 -1.568 -6.562 -0.0001 0.0001 0.0002
H -4.318 -1.686 -4.324 0.0009 0.0004 0.0001
H -2.897 2.903 -1.511 0.0002 -0.0001 0.0000
H -3.250 2.425 2.709 0.0002 -0.0002 -0.0003
H -0.186 -2.523 2.541 -0.0005 0.0002 0.0002
H -2.730 -1.868 4.565 -0.0001 0.0001 0.0000
H -0.257 1.795 6.384 0.0001 0.0003 0.0003
H 1.167 -1.158 6.884 -0.0001 -0.0001 0.0001
H 5.589 3.481 4.511 0.0002 0.0001 -0.0002

COc1ccc(CC(=O)/C=C(\O)C(C)=O)cc1

31
positions, forces
C -2.600 1.911 9.126 0.0002 -0.0004 0.0000
O -1.853 3.589 7.186 0.0001 -0.0002 -0.0002
C -0.330 2.639 5.352 0.0005 0.0005 -0.0007
C 0.374 4.338 3.453 -0.0004 -0.0005 0.0010
C 1.927 3.555 1.507 0.0001 0.0003 -0.0004
C 2.826 1.071 1.397 -0.0002 -0.0004 0.0006
C 4.461 0.244 -0.786 0.0001 0.0002 -0.0001
C 2.913 0.137 -3.180 -0.0005 0.0002 -0.0007
O 3.303 1.653 -4.915 0.0000 -0.0004 0.0005
C 0.926 -1.749 -3.346 0.0002 0.0001 -0.0001
C -0.543 -1.894 -5.438 0.0005 0.0003 0.0003
O -0.313 -0.377 -7.428 0.0001 0.0000 -0.0002
C -2.610 -3.837 -5.665 -0.0007 0.0020 -0.0006
C -4.135 -3.804 -8.054 -0.0196 0.0413 -0.0051
O -2.964 -5.327 -3.965 -0.0004 -0.0004 -0.0002
C 2.108 -0.595 3.290 0.0004 0.0000 -0.0006
C 0.541 0.161 5.270 -0.0004 0.0004 0.0005
H -3.677 0.325 8.367 0.0000 0.0001 0.0000
H -0.967 1.195 10.163 0.0001 0.0000 0.0000
H -3.786 3.001 10.391 -0.0003 0.0002 0.0002
H -0.320 6.256 3.553 0.0000 0.0001 0.0000
H 2.455 4.883 0.043 0.0000 0.0000 0.0000
H 5.236 -1.628 -0.408 0.0000 -0.0002 0.0001
H 6.012 1.557 -1.102 0.0001 0.0000 0.0000
H 0.576 -3.049 -1.816 0.0000 0.0000 -0.0001
H 1.095 0.783 -7.011 0.0002 0.0000 0.0001
H -5.086 -1.770 -8.334 0.0218 -0.0465 0.0064
H -2.900 -4.106 -9.674 -0.0007 0.0019 -0.0004
H -5.567 -5.267 -7.958 -0.0009 0.0014 -0.0001
H 2.781 -2.526 3.244 -0.0001 0.0000 0.0000
H 0.029 -1.186 6.712 0.0001 -0.0001 0.0000

C#CC/C=C/C(=O)CC(N)=O

20
positions, forces
C 3.000 -5.321 5.091 -0.0001 0.0000 0.0000
C 1.089 -4.276 4.431 -0.0001 0.0003 0.0000
C -1.210 -2.997 3.604 0.0001 -0.0003 -0.0003
C -0.951 -1.538 1.184 0.0008 -0.0002 0.0002
C 1.196 -1.267 -0.122 -0.0019 0.0002 0.0004
C 1.394 0.320 -2.399 0.0029 0.0021 -0.0077
O 3.452 0.911 -3.247 0.0007 -0.0007 0.0019
C -0.994 1.345 -3.617 0.0154 0.0128 -0.0693
C -1.760 3.799 -2.327 0.0033 0.0027 -0.0070
N -0.073 5.703 -2.637 0.0000 0.0005 0.0015
O -3.712 4.009 -1.139 -0.0011 -0.0017 0.0008
H 4.674 -6.250 5.689 0.0001 -0.0001 0.0000
H -2.723 -4.383 3.380 -0.0001 -0.0001 0.0000
H -1.851 -1.706 5.082 -0.0001 0.0002 0.0001
H -2.665 -0.614 0.551 -0.0004 0.0002 0.0000
H 2.945 -2.109 0.524 -0.0001 0.0003 -0.0003
H -2.572 0.045 -3.482 0.0000 0.0003 -0.0048
H -0.418 1.819 -6.183 -0.0193 -0.0159 0.0849
H 1.651 5.333 -3.342 -0.0003 -0.0002 -0.0005
H -0.337 7.290 -1.632 0.0001 -0.0003 0.0000

COCCOC(=O)OCN(C)C

27
positions, forces
C 3.305 0.667 5.714 -0.0124 -0.0435 0.0399
O 5.478 -0.192 4.413 -0.0064 0.0005 0.0058
C 5.221 -2.613 3.338 0.0000 -0.0008 -0.0015
C 4.069 -2.593 0.730 0.0001 -0.0002 0.0002
O 1.414 -2.078 0.972 0.0000 0.0003 0.0002
C 0.190 -1.890 -1.225 -0.0004 0.0000 -0.0002
O 1.141 -2.126 -3.279 0.0000 -0.0001 0.0002
O -2.227 -1.412 -0.725 0.0004 0.0001 -0.0002
C -3.864 -0.996 -2.933 -0.0004 0.0003 0.0004
N -4.338 1.577 -3.434 0.0000 0.0001 -0.0001
C -5.664 2.875 -1.411 0.0004 -0.0005 0.0004
C -2.138 2.980 -4.290 0.0003 -0.0006 0.0002
H 3.833 2.418 6.643 -0.0003 -0.0024 0.0030
H 2.602 -0.984 7.427 0.0199 0.0493 -0.0504
H 1.725 1.007 4.438 -0.0012 -0.0039 0.0027
H 7.126 -3.377 3.167 0.0001 0.0001 -0.0001
H 4.130 -3.855 4.583 0.0001 0.0007 0.0003
H 4.316 -4.424 -0.183 0.0001 0.0000 0.0001
H 4.943 -1.145 -0.440 -0.0001 0.0000 0.0000
H -2.967 -1.893 -4.542 0.0001 -0.0002 -0.0002
H -5.610 -1.940 -2.412 0.0002 0.0000 0.0000
H -7.332 1.795 -0.879 -0.0001 0.0001 0.0001
H -4.485 3.141 0.273 -0.0002 -0.0001 -0.0004
H -6.270 4.721 -2.083 -0.0001 0.0003 0.0000
H -1.202 1.947 -5.799 0.0000 0.0001 0.0000
H -0.762 3.304 -2.771 -0.0002 0.0000 -0.0002
H -2.747 4.810 -5.004 -0.0001 0.0003 0.0000